Effects of one substituent, computed (gas phase, 298.15 K, ±0.6 kcal/mol):

**Bond dissociation enthalpy**

substituent: molecule | product | bond dissociation enthalpy (kcal/mol)
hydroxymethyl: COC(=O)c1ccc2nc(CO)[nH]c2c1 | COC(=O)c1[c]cc2nc(CO)[nH]c2c1 + [H] | 113.9
amino: COC(=O)c1ccc2nc(N)[nH]c2c1 | COC(=O)c1[c]cc2nc(N)[nH]c2c1 + [H] | 113.9
acetamido: COC(=O)c1ccc2nc(NC(C)=O)[nH]c2c1 | COC(=O)c1[c]cc2nc(NC(C)=O)[nH]c2c1 + [H] | 113.9
ethyl: CCc1nc2ccc(C(=O)OC)cc2[nH]1 | CCc1nc2c[c]c(C(=O)OC)cc2[nH]1 + [H] | 113.9
methyl: COC(=O)c1ccc2nc(C)[nH]c2c1 | COC(=O)c1[c]cc2nc(C)[nH]c2c1 + [H] | 113.9
methylthio: COC(=O)c1ccc2nc(SC)[nH]c2c1 | COC(=O)c1[c]cc2nc(SC)[nH]c2c1 + [H] | 114.0
ethynyl: C#Cc1nc2ccc(C(=O)OC)cc2[nH]1 | C#Cc1nc2c[c]c(C(=O)OC)cc2[nH]1 + [H] | 114.1
carboxy: COC(=O)c1ccc2nc(C(=O)O)[nH]c2c1 | COC(=O)c1[c]cc2nc(C(=O)O)[nH]c2c1 + [H] | 114.3

**Deprotonation enthalpy**

substituent: molecule | product | deprotonation enthalpy (kcal/mol)
carbamoyl: Cc1cccc(NC(=O)CC(N)=O)c1 | Cc1cccc([N-]C(=O)CC(N)=O)c1 | 339.1
hydroxy: Cc1cccc(NC(=O)CO)c1 | Cc1cccc([N-]C(=O)CO)c1 | 340.2
mercapto: Cc1cccc(NC(=O)CS)c1 | Cc1cccc([N-]C(=O)CS)c1 | 342.7
acetoxy: CC(=O)OCC(=O)Nc1cccc(C)c1 | CC(=O)OCC(=O)[N-]c1cccc(C)c1 | 343.3
chloro: Cc1cccc(NC(=O)CCl)c1 | Cc1cccc([N-]C(=O)CCl)c1 | 344.8
methoxycarbonyl: COC(=O)CC(=O)Nc1cccc(C)c1 | COC(=O)CC(=O)[N-]c1cccc(C)c1 | 345.8
fluoro: Cc1cccc(NC(=O)CF)c1 | Cc1cccc([N-]C(=O)CF)c1 | 346.3
tert-butyl: Cc1cccc(NC(=O)CC(C)(C)C)c1 | Cc1cccc([N-]C(=O)CC(C)(C)C)c1 | 347.6